# Computed deprotonation enthalpies (isolated molecules, 298.15 K, from a machine-learned potential, ±0.5 kcal/mol)

## O=C(O)CNC1CCC1

ion formed	atom	deprotonation enthalpy (kcal/mol)
O=C([O-])CNC1CCC1	O	340.4
O=C(O)[CH-]NC1CCC1	C	366.8

## O=C(O)CNC1CO1

ion formed	atom	deprotonation enthalpy (kcal/mol)
O=C([O-])CNC1CO1	O	337.5
O=C(O)[CH-]NC1CO1	C	363.8

## O=C(O)CNCC(=O)O

ion formed	atom	deprotonation enthalpy (kcal/mol)
O=C([O-])CNCC(=O)O	O	321.6
O=C(O)[CH-]NCC(=O)O	C	351.8

## O=C(O)CNCCO

ion formed	atom	deprotonation enthalpy (kcal/mol)
O=C([O-])CNCCO	O	331.3
O=C(O)[CH-]NCCO	C	355.8